Calculated tautomeric equilibria (isolated molecules, 298.15 K, ±1 to 4 kJ/mol)

| tautomer A | tautomer B | ΔH (A to B) (kJ/mol) | ΔG (A to B) (kJ/mol) |
| --- | --- | --- | --- |
| CC(=O)CN(C)C(O)=CBr | CC(=O)CN(C)C(=O)CBr | -89 | -91 |
| C=C(O)CN(C)C(O)=CBr | CC(=O)CN(C)C(=O)CBr | -136 | -139 |
| CC(O)=CN(C)C(=O)CBr | CC(=O)CN(C)C(=O)CBr | -29 | -33 |
| CC(O)=CN(C)C(O)=CBr | CC(=O)CN(C)C(=O)CBr | -117 | -119 |
| Cc1cnnc(N=C(C(=N)O)c2cc(C(F)(F)F)ccc2C=O)c1 | Cc1cnnc(N=C(C(N)=O)c2cc(C(F)(F)F)ccc2C=O)c1 | -60 | -64 |
| CCc1ccc(=O)[nH]n1 | CCc1ccc(O)nn1 | 25 | 26 |
| CC(O)=Nc1cnc(C)[nH]1 | CC(=O)Nc1c[nH]c(C)n1 | -55 | -58 |
| C=C(O)Nc1c[nH]c(C)n1 | CC(=O)Nc1c[nH]c(C)n1 | -106 | -109 |
| C=C(O)NC1=CNC(=C)N1 | CC(=O)Nc1c[nH]c(C)n1 | -237 | -241 |
| C=C1NC=C(N=C(C)O)N1 | CC(=O)Nc1c[nH]c(C)n1 | -170 | -176 |
| CCN1CCC(SC)C=C1O | CCN1CCC(SC)CC1=O | -91 | -92 |
| C=C(O)OC(N=C(O)c1ccccc1)C(=O)O | CC(=O)OC(NC(=O)c1ccccc1)C(=O)O | -179 | -179 |
| C=C(O)OC(NC(=O)c1ccccc1)=C(O)O | CC(=O)OC(NC(=O)c1ccccc1)C(=O)O | -204 | -206 |
| CC(=O)OC(NC(=O)c1ccccc1)=C(O)O | CC(=O)OC(NC(=O)c1ccccc1)C(=O)O | -94 | -94 |
| CC(=O)OC(N=C(O)c1ccccc1)C(=O)O | CC(=O)OC(NC(=O)c1ccccc1)C(=O)O | -54 | -54 |
| O=S(=O)(N=c1ccc2onnc2[nH]1)C1(O)CCCC1 | O=S(=O)(Nc1ccc2onnc2n1)C1(O)CCCC1 | -30 | -30 |
| Cc1cnc(C#CC2(C=C(O)c3cnsc3)Cc3ccccc32)[nH]1 | Cc1c[nH]c(C#CC2(CC(=O)c3cnsc3)Cc3ccccc32)n1 | -51 | -49 |
| Cc1cnc(C#CC2(CC(=O)c3cnsc3)Cc3ccccc32)[nH]1 | Cc1c[nH]c(C#CC2(CC(=O)c3cnsc3)Cc3ccccc32)n1 | -7 | -6 |
| Cc1c[nH]c(C#CC2(C=C(O)c3cnsc3)Cc3ccccc32)n1 | Cc1c[nH]c(C#CC2(CC(=O)c3cnsc3)Cc3ccccc32)n1 | -49 | -47 |
| CC(C)(C)C1C(=O)C=CC=C1C=O | CC(C)(C)c1c(O)cccc1C=O | -29 | -29 |
| C=CC(=N)O | C=CC(N)=O | -45 | -50 |
| C=C(O)OCOC(=O)NCC(C)C | CC(=O)OCOC(=O)NCC(C)C | -113 | -115 |
| C=C(O)OCOC(O)=NCC(C)C | CC(=O)OCOC(=O)NCC(C)C | -175 | -183 |
| CC(=O)OCOC(O)=NCC(C)C | CC(=O)OCOC(=O)NCC(C)C | -84 | -85 |
| CN(C)C=C(O)N(C)CF | CN(C)CC(=O)N(C)CF | -73 | -76 |